**Bond lengths and angles (calculated, gas phase, atoms numbered as in the SMILES, hydrogens last)**

**CC(C)(C)CC(C)(C)[C@@]1(C(F)(F)F)CCNc2n[nH]nc2[C@H]1NO**

bond     length (Å)
C1-C2    1.532
C2-C3    1.535
C2-C4    1.528
C2-C5    1.553
C5-C6    1.559
C6-C7    1.539
C6-C8    1.535
C6-C9    1.613
C9-C10   1.549
C10-F11  1.345
C10-F12  1.340
C10-F13  1.339
C9-C14   1.552
C14-C15  1.529
C15-N16  1.464
N16-C17  1.383
C17:N18  1.333
N18:N19  1.330
N19:N20  1.315
N20:C21  1.337
C21-C22  1.502
C22-N23  1.473
N23-O24  1.425
C22-C9   1.561
C21:C17  1.408

angle      value (degrees)
C1-C2-C3   106.8
C1-C2-C4   109.5
C1-C2-C5   112.9
C3-C2-C4   107.2
C3-C2-C5   104.3
C4-C2-C5   115.5
C2-C5-C6   123.8
C5-C6-C7   107.0
C5-C6-C8   112.1
C5-C6-C9   108.7
C7-C6-C8   106.9
C7-C6-C9   110.9
C8-C6-C9   111.2
C6-C9-C10  110.0

**CC(C)(C)CC(C)(C)[C@@]1([N+](=O)[O-])CSCC[C@]1(F)Cl**

bond      length (Å)
C1-C2     1.534
C2-C3     1.531
C2-C4     1.528
C2-C5     1.549
C5-C6     1.558
C6-C7     1.538
C6-C8     1.533
C6-C9     1.602
C9-N10    1.528
N10=O11   1.219
N10-O12   1.219
C9-C13    1.539
C13-S14   1.803
S14-C15   1.800
C15-C16   1.520
C16-C17   1.525
C17-F18   1.381
C17-Cl19  1.781
C17-C9    1.569

angle      value (degrees)
C1-C2-C3   107.0
C1-C2-C4   107.4
C1-C2-C5   104.6
C3-C2-C4   109.5
C3-C2-C5   112.9
C4-C2-C5   114.9
C2-C5-C6   123.4
C5-C6-C7   107.9
C5-C6-C8   114.2
C5-C6-C9   109.0
C7-C6-C8   106.0
C7-C6-C9   109.7
C8-C6-C9   110.0
C6-C9-N10  106.4

**CC(C)(C)CC(C)(C)[C@@H]1CC[C@@H](C=O)[C@H](Oc2ccno2)C1**

bond     length (Å)
C1-C2    1.528
C2-C3    1.533
C2-C4    1.532
C2-C5    1.549
C5-C6    1.551
C6-C7    1.535
C6-C8    1.535
C6-C9    1.547
C9-C10   1.532
C10-C11  1.525
C11-C12  1.524
C12-C13  1.511
C13=O14  1.208
C12-C15  1.530
C15-O16  1.441
O16-C17  1.326
C17:C18  1.363
C18:C19  1.418
C19:N20  1.306
N20:O21  1.408
C15-C22  1.514
C22-C9   1.530
O21:C17  1.332

angle      value (degrees)
C1-C2-C3   107.9
C1-C2-C4   108.9
C1-C2-C5   114.1
C3-C2-C4   106.9
C3-C2-C5   105.8
C4-C2-C5   112.8
C2-C5-C6   124.8
C5-C6-C7   110.7
C5-C6-C8   105.4
C5-C6-C9   112.9
C7-C6-C8   106.7
C7-C6-C9   109.9
C8-C6-C9   111.0
C6-C9-C10  114.8

**CC(C)(C)CC(C)(C)[C@@H]1CN(C(=O)O)[C@H]1OCC/C=N/O**

bond     length (Å)
C1-C2    1.528
C2-C3    1.532
C2-C4    1.531
C2-C5    1.546
C5-C6    1.547
C6-C7    1.534
C6-C8    1.528
C6-C9    1.531
C9-C10   1.549
C10-N11  1.472
N11-C12  1.354
C12=O13  1.211
C12-O14  1.353
N11-C15  1.467
C15-O16  1.388
O16-C17  1.422
C17-C18  1.516
C18-C19  1.491
C19=N20  1.273
N20-O21  1.404
C15-C9   1.541

angle      value (degrees)
C1-C2-C3   107.9
C1-C2-C4   109.2
C1-C2-C5   114.1
C3-C2-C4   107.4
C3-C2-C5   105.8
C4-C2-C5   112.0
C2-C5-C6   124.3
C5-C6-C7   105.7
C5-C6-C8   114.1
C5-C6-C9   110.5
C7-C6-C8   107.8
C7-C6-C9   110.8
C8-C6-C9   107.9
C6-C9-C10  119.0

**CC(C)(C)CC(C)(C)CC(=O)N1CCC[C@@H](S(C)(=O)=O)C1**

bond     length (Å)
C1-C2    1.531
C2-C3    1.527
C2-C4    1.534
C2-C5    1.546
C5-C6    1.544
C6-C7    1.531
C6-C8    1.528
C6-C9    1.551
C9-C10   1.518
C10=O11  1.223
C10-N12  1.372
N12-C13  1.456
C13-C14  1.522
C14-C15  1.528
C15-C16  1.524
C16-S17  1.782
S17-C18  1.766
S17=O19  1.435
S17=O20  1.438
C16-C21  1.537
C21-N12  1.446

angle      value (degrees)
C1-C2-C3   109.6
C1-C2-C4   106.9
C1-C2-C5   112.1
C3-C2-C4   108.3
C3-C2-C5   114.0
C4-C2-C5   105.6
C2-C5-C6   124.2
C5-C6-C7   112.6
C5-C6-C8   113.1
C5-C6-C9   106.9
C7-C6-C8   108.8
C7-C6-C9   109.2
C8-C6-C9   105.9
C6-C9-C10  115.6

**CC(C)(C)CC(C)(C)Cc1snnc1C(F)(F)F**

bond     length (Å)
C1-C2    1.528
C2-C3    1.532
C2-C4    1.531
C2-C5    1.548
C5-C6    1.543
C6-C7    1.531
C6-C8    1.528
C6-C9    1.553
C9-C10   1.501
C10:S11  1.700
S11:N12  1.680
N12:N13  1.282
N13:C14  1.365
C14-C15  1.501
C15-F16  1.339
C15-F17  1.329
C15-F18  1.337
C14:C10  1.377

angle      value (degrees)
C1-C2-C3   107.9
C1-C2-C4   108.7
C1-C2-C5   114.6
C3-C2-C4   107.5
C3-C2-C5   105.8
C4-C2-C5   111.8
C2-C5-C6   124.1
C5-C6-C7   106.6
C5-C6-C8   113.2
C5-C6-C9   113.7
C7-C6-C8   107.9
C7-C6-C9   108.7
C8-C6-C9   106.5
C6-C9-C10  115.9